Computed electron affinities of radicals (isolated molecules, 298.15 K, machine-learned potential, ±2 kJ/mol)

radical: anion | electron affinity (kJ/mol)
- COC(=O)[CH]NS(=O)(=O)c1cccc(C(C)C)c1: COC(=O)[CH-]NS(=O)(=O)c1cccc(C(C)C)c1 | 206.5
- COC(=O)C[N]S(=O)(=O)c1cccc(C(C)C)c1: COC(=O)C[N-]S(=O)(=O)c1cccc(C(C)C)c1 | 332.4
- [O]c1ccc2cc(C=O)oc2c1: O=Cc1cc2ccc([O-])cc2o1 | 273.5
- C=C[CH]C(=O)NCF: C=C[CH-]C(=O)NCF | 171.6
- C=CCC(=O)[N]CF: C=CCC(=O)[N-]CF | 307.5
- [C]#CCc1cccc(C=C)c1: [C-]#CCc1cccc(C=C)c1 | 305.1
- CC(C)(C)c1cccc(OCC[NH])c1: CC(C)(C)c1cccc(OCC[NH-])c1 | 123.9
- COCOC(=O)[CH]C(F)(F)F: COCOC(=O)[CH-]C(F)(F)F | 285.5
- [C]#Cc1cccc(OCS)c1: [C-]#Cc1cccc(OCS)c1 | 321.0
- C#Cc1cccc(OC[S])c1: C#Cc1cccc(OC[S-])c1 | 255.2
- Cc1cn(C(=O)OC2CCC3CC[N]CNC3(NN)C2)cn1: Cc1cn(C(=O)OC2CCC3CC[N-]CNC3(NN)C2)cn1 | 129.0
- Cc1cn(C(=O)OC2CCC3CCNC[N]C3(NN)C2)cn1: Cc1cn(C(=O)OC2CCC3CCNC[N-]C3(NN)C2)cn1 | 167.9
- Cc1cn(C(=O)OC2CCC3CCNCNC3([N]N)C2)cn1: Cc1cn(C(=O)OC2CCC3CCNCNC3([N-]N)C2)cn1 | 102.4
- Cc1cn(C(=O)OC2CCC3CCNCNC3(N[NH])C2)cn1: Cc1cn(C(=O)OC2CCC3CCNCNC3(N[NH-])C2)cn1 | 67.0